Bonds broken and formed, computed (isolated molecules, 298.15 K, bond dissociation enthalpies in kJ/mol, from a machine-learned potential, ±2 kJ/mol)

C#Cc1cccc(N(C)C)c1 + BrBr -> CN(C)c1cccc(Br)c1 + C#CBr
Broken: C-C in C#Cc1cccc(N(C)C)c1 583.7, Br-Br in BrBr 192.5
Formed: C-Br in CN(C)c1cccc(Br)c1 344.4, C-Br in C#CBr 398.6
ΔH = 776.2 - 743.0 = 33.2 kJ/mol

C=C=CCF + CCl -> CF + C=C=CCCl
Broken: F-C in C=C=CCF 414.4, C-Cl in CCl 349.7
Formed: F-C in CF 461.5, C-Cl in C=C=CCCl 297.3
ΔH = 764.1 - 758.8 = 5.3 kJ/mol